**Bond lengths and angles, calculated (isolated molecules, atoms numbered as in the SMILES, hydrogens last)**

CCOC(=O)NCC(C)(C)C

bond: length (Å)
C1-C2: 1.511
C2-O3: 1.436
O3-C4: 1.353
C4=O5: 1.211
C4-N6: 1.352
N6-C7: 1.445
C7-C8: 1.534
C8-C9: 1.526
C8-C10: 1.525
C8-C11: 1.526
C1-H12: 1.089
C1-H13: 1.088
C1-H14: 1.090
C2-H15: 1.087
C2-H16: 1.087
N6-H17: 1.003
C7-H18: 1.092
C7-H19: 1.089
C9-H20: 1.091
C9-H21: 1.092
C9-H22: 1.090
C10-H23: 1.090
C10-H24: 1.091
C10-H25: 1.090
C11-H26: 1.091
C11-H27: 1.090
C11-H28: 1.091

angle: value (degrees)
C1-C2-O3: 111.1
C2-O3-C4: 114.9
O3-C4-O5: 124.5
O3-C4-N6: 109.9
O5-C4-N6: 125.6
C4-N6-C7: 122.3
N6-C7-C8: 114.6
C7-C8-C9: 110.0
C7-C8-C10: 110.2
C7-C8-C11: 107.4
C9-C8-C10: 109.8
C9-C8-C11: 109.6
C10-C8-C11: 109.8

O=C/C=N/C(=O)CB(O)O

bond: length (Å)
O1=C2: 1.206
C2-C3: 1.489
C3=N4: 1.270
N4-C5: 1.409
C5=O6: 1.214
C5-C7: 1.497
C7-B8: 1.591
B8-O9: 1.359
B8-O10: 1.352
C2-H11: 1.100
C3-H12: 1.091
C7-H13: 1.087
C7-H14: 1.096
O9-H15: 0.960
O10-H16: 0.967

angle: value (degrees)
O1-C2-C3: 122.0
C2-C3-N4: 118.3
C3-N4-C5: 119.0
N4-C5-O6: 120.5
N4-C5-C7: 115.2
O6-C5-C7: 124.2
C5-C7-B8: 113.8
C7-B8-O9: 116.9
C7-B8-O10: 122.5
O9-B8-O10: 120.5

CS[C@H]1CC[C@@H](OC(F)(F)F)C1=O

bond: length (Å)
C1-S2: 1.799
S2-C3: 1.818
C3-C4: 1.529
C4-C5: 1.537
C5-C6: 1.521
C6-O7: 1.425
O7-C8: 1.339
C8-F9: 1.341
C8-F10: 1.337
C8-F11: 1.318
C6-C12: 1.535
C12=O13: 1.204
C12-C3: 1.515
C1-H14: 1.086
C1-H15: 1.087
C1-H16: 1.087
C3-H17: 1.088
C4-H18: 1.091
C4-H19: 1.088
C5-H20: 1.089
C5-H21: 1.086
C6-H22: 1.094

angle: value (degrees)
C1-S2-C3: 100.6
S2-C3-C4: 108.1
S2-C3-C12: 106.2
C4-C3-C12: 104.0
C3-C4-C5: 104.5
C4-C5-C6: 103.0
C5-C6-O7: 115.2
C5-C6-C12: 105.3
O7-C6-C12: 109.0
C6-O7-C8: 115.3
O7-C8-F9: 112.4
O7-C8-F10: 112.6
O7-C8-F11: 108.4
F9-C8-F10: 106.3

CC(C)[C@H]1C(=O)NC(=O)[C@H]1C1CC1

bond: length (Å)
C1-C2: 1.526
C2-C3: 1.524
C2-C4: 1.543
C4-C5: 1.521
C5=O6: 1.206
C5-N7: 1.385
N7-C8: 1.386
C8=O9: 1.204
C8-C10: 1.523
C10-C11: 1.500
C11-C12: 1.504
C12-C13: 1.503
C10-C4: 1.544
C13-C11: 1.499
C1-H14: 1.091
C1-H15: 1.089
C1-H16: 1.090
C2-H17: 1.092
C3-H18: 1.090
C3-H19: 1.089
C3-H20: 1.090
C4-H21: 1.090
N7-H22: 1.007
C10-H23: 1.096
C11-H24: 1.081
C12-H25: 1.081
C12-H26: 1.079
C13-H27: 1.078
C13-H28: 1.080

angle: value (degrees)
C1-C2-C3: 110.4
C1-C2-C4: 112.8
C3-C2-C4: 110.7
C2-C4-C5: 110.1
C2-C4-C10: 115.0
C5-C4-C10: 103.5
C4-C5-O6: 128.2
C4-C5-N7: 107.3
O6-C5-N7: 124.5
C5-N7-C8: 114.4
N7-C8-O9: 125.1
N7-C8-C10: 106.5
O9-C8-C10: 128.4
C8-C10-C11: 113.9

C[C@H]1C[C@H](Br)[C@H]1O[C@@H]1CNC[C@@H]2CCCC[C@H]21

bond: length (Å)
C1-C2: 1.510
C2-C3: 1.547
C3-C4: 1.538
C4-Br5: 1.942
C4-C6: 1.548
C6-O7: 1.406
O7-C8: 1.426
C8-C9: 1.528
C9-N10: 1.456
N10-C11: 1.458
C11-C12: 1.525
C12-C13: 1.525
C13-C14: 1.525
C14-C15: 1.525
C15-C16: 1.525
C16-C17: 1.525
C6-C2: 1.547
C17-C8: 1.519
C17-C12: 1.531
C1-H18: 1.090
C1-H19: 1.090
C1-H20: 1.088
C2-H21: 1.090
C3-H22: 1.086
C3-H23: 1.091
C4-H24: 1.085
C6-H25: 1.092
C8-H26: 1.100
C9-H27: 1.090
C9-H28: 1.093
N10-H29: 1.013
C11-H30: 1.091
C11-H31: 1.095
C12-H32: 1.100
C13-H33: 1.092
C13-H34: 1.095
C14-H35: 1.094
C14-H36: 1.091
C15-H37: 1.091
C15-H38: 1.094
C16-H39: 1.097
C16-H40: 1.090
C17-H41: 1.099

angle: value (degrees)
C1-C2-C3: 119.0
C1-C2-C6: 118.5
C3-C2-C6: 88.7
C2-C3-C4: 88.9
C3-C4-Br5: 113.0
C3-C4-C6: 88.9
Br5-C4-C6: 111.7
C4-C6-O7: 110.7
C4-C6-C2: 88.5
O7-C6-C2: 110.0
C6-O7-C8: 113.2
O7-C8-C9: 110.2
O7-C8-C17: 108.2
C9-C8-C17: 110.8